## Bonds broken and formed, computed (gas phase, 298.15 K, bond dissociation enthalpies in kcal/mol, ±0.5 kcal/mol)

CC1CCN(C=O)C1 + ClCl -> CC1CN(C=O)CC1Cl + Cl; broken C-H in CC1CCN(C=O)C1 99.3, Cl-Cl in ClCl 57.8; formed C-Cl in CC1CN(C=O)CC1Cl 84.1, H-Cl in Cl 103.0; ΔH 157.1 - 187.1 = -30.0 kcal/mol